Distorted molecules: calculated forces (meV/Å, ±9) and positions (Å); atoms in the order of the SMILES, hydrogens last

# C/C=C/C=C/C=C\C(C)C

Energy above the relaxed shape: 342 meV

Forces:
C1 -1196 403 1645
C2 -543 -1558 -1070
C3 73 695 61
C4 -176 -441 -672
C5 -527 -111 470
C6 -260 -1138 -1332
C7 -456 1546 1512
C8 -699 -2007 -666
C9 -186 183 -1398
C10 474 175 417
H11 406 -1164 134
H12 306 309 269
H13 105 549 -1974
H14 1019 910 641
H15 50 -95 173
H16 263 212 305
H17 213 196 60
H18 734 634 534
H19 290 -26 -38
H20 694 198 -70
H21 -474 93 448
H22 276 -816 87
H23 385 744 937
H24 -801 150 312
H25 38 248 -1003
H26 -10 112 219

Positions:
C1 3.358 -2.172 -3.466
C2 1.953 -2.031 -2.934
C3 1.594 -1.305 -1.881
C4 0.244 -1.181 -1.388
C5 -0.107 -0.353 -0.399
C6 -1.472 -0.271 0.094
C7 -1.918 0.469 1.096
C8 -1.131 1.470 1.985
C9 -1.214 1.002 3.442
C10 -1.659 2.859 1.809
H11 3.671 -3.178 -3.384
H12 4.043 -1.551 -2.920
H13 3.393 -1.919 -4.471
H14 1.163 -2.677 -3.440
H15 2.341 -0.664 -1.423
H16 -0.522 -1.776 -1.905
H17 0.654 0.219 0.101
H18 -2.209 -0.923 -0.444
H19 -2.987 0.418 1.333
H20 -0.112 1.405 1.658
H21 -2.247 0.988 3.733
H22 -0.815 0.020 3.542
H23 -0.635 1.660 4.032
H24 -2.681 2.899 2.112
H25 -1.606 3.172 0.797
H26 -1.081 3.568 2.393

# C=C[C@H](N)C[C@@H](C=C)C(F)(F)F

Energy above the relaxed shape: 922 meV

Forces:
C1 -14 56 -1
C2 417 165 -101
C3 2739 834 -739
N4 345 367 263
C5 388 136 -117
C6 27 -28 12
C7 32 -11 -14
C8 -18 -18 37
C9 20 -25 -18
F10 -5 10 2
F11 -16 13 -1
F12 -12 2 4
H13 -31 -47 6
H14 -36 6 9
H15 -2 -56 8
H16 -3755 -1388 685
H17 -25 -37 30
H18 -9 19 6
H19 -32 11 -50
H20 -13 -9 -16
H21 8 6 7
H22 -8 -5 -6
H23 -3 6 -3
H24 5 -5 -4

Positions:
C1 -1.162 3.219 -0.922
C2 -1.525 1.950 -0.750
C3 -0.565 0.801 -0.723
N4 -0.961 -0.163 -1.756
C5 -0.614 0.124 0.646
C6 0.257 -1.134 0.724
C7 1.686 -0.856 0.363
C8 2.343 -1.493 -0.604
C9 0.179 -1.732 2.114
F10 0.688 -0.910 3.044
F11 0.854 -2.883 2.195
F12 -1.085 -1.993 2.469
H13 -0.123 3.491 -1.063
H14 -1.888 4.018 -0.925
H15 -2.570 1.692 -0.619
H16 0.749 1.312 -0.934
H17 -0.217 -0.832 -1.908
H18 -1.088 0.322 -2.635
H19 -1.648 -0.145 0.862
H20 -0.285 0.840 1.401
H21 -0.148 -1.902 0.061
H22 2.181 -0.074 0.928
H23 1.876 -2.286 -1.175
H24 3.368 -1.249 -0.840